A distorted molecule, computed positions (Å) and forces (kcal/mol/Å, ±0.2). Atoms in the order of the SMILES, hydrogens last

N[C@@H]1CC[C@H](CF)CC1:

Energy above the relaxed shape: 113.2 kcal/mol

atom x y z Fx Fy Fz
N1 1.204 1.044 2.018 231.3 22.3 -77.9
C2 0.629 0.021 1.405 -26.4 -139.8 107.4
C3 1.464 -0.684 0.373 -185.3 1.1 -39.2
C4 0.840 -0.129 -0.911 128.4 60.2 -41.1
C5 -0.587 -0.391 -1.243 87.7 -193.8 57.4
C6 -1.075 0.464 -2.188 -52.9 120.2 -93.1
F7 -2.384 0.098 -2.654 23.9 8.0 15.9
C8 -1.292 -0.657 0.085 -92.3 80.3 -84.8
C9 -0.771 0.344 1.003 -34.5 -107.6 122.7
H10 2.217 0.847 2.402 -57.7 3.6 -34.7
H11 0.925 1.582 2.668 -95.9 99.1 122.6
H12 0.671 -0.764 2.402 -30.1 6.4 -58.7
H13 2.399 -0.635 0.588 140.6 23.1 12.0
H14 1.207 -1.710 0.408 -5.5 -28.9 4.9
H15 1.152 0.949 -0.846 -23.8 -4.6 0.4
H16 1.556 -0.377 -1.744 -23.6 -5.9 4.7
H17 -0.364 -1.470 -1.644 -29.2 34.3 -3.7
H18 -1.146 1.487 -1.612 -5.9 -29.5 -36.6
H19 -0.480 0.610 -3.197 -17.8 -8.0 54.4
H20 -1.183 -1.648 0.412 -3.6 -26.1 9.2
H21 -2.423 -0.318 -0.195 49.2 -35.6 25.9
H22 -1.475 0.217 1.929 33.9 15.6 -24.9
H23 -0.811 1.296 0.769 -10.6 105.7 -42.9